Geometry, computed (isolated molecules, Å, at the energy minimum)

16
C6H8OS
C 1.0520 0.8821 0.5025
C 1.2102 1.2755 -1.6360
H -0.8972 0.0932 2.5266
H -0.7177 -1.8340 0.1511
C -0.8609 -0.8353 0.5713
H -1.8779 -0.5398 0.3008
H 1.3513 1.0280 1.5236
H -0.2468 0.1842 -3.7494
C 0.2137 0.3682 -1.4868
S -0.8066 -0.4002 -2.6858
O 1.7373 1.6022 -0.4249
C -0.7251 -0.8882 2.0856
H 1.6402 1.7606 -2.4921
C 0.1036 0.1035 -0.0759
H -1.4476 -1.5801 2.5133
H 0.2713 -1.2199 2.3763

Structure: CCc1cocc1S

44
C14H21BN4O4
C 2.1887 2.8428 -1.9905
C -1.1252 -0.2933 -0.4230
H 1.3162 -2.4854 0.0606
H -1.0022 -4.2655 3.3727
N 0.1221 3.0689 -0.8294
H 1.9067 -0.4252 1.0371
H -1.4080 -2.4623 -0.6013
B -1.9044 0.3174 -1.6945
H -0.5835 4.9876 -0.6921
H 0.2856 -3.7077 4.4597
H 3.0443 0.3019 -1.1092
O 1.9487 -3.2324 2.3538
C 0.7366 -3.3748 2.4132
C 2.1774 4.2076 -2.1613
C -2.1376 -0.2967 0.7235
N -0.0944 -2.8254 1.4934
H -1.0903 -2.8198 1.6413
C 2.0705 0.0851 -1.5552
H -0.1255 1.3581 0.6119
H -1.3868 2.1903 -1.4337
C 0.0740 -4.1798 3.5027
C 0.1455 0.4673 0.0535
C -0.6100 -1.7225 -0.6481
O -2.6019 -0.5124 -2.5215
H 3.0022 2.2525 -2.3776
H -3.5344 0.9352 1.7450
H 2.9851 4.6940 -2.6927
C 1.1133 2.2759 -1.2758
H 2.1429 0.2096 -2.6346
H 0.4292 -0.4452 1.9728
O -2.6237 -1.3322 1.1386
C 0.4392 -1.9717 0.4509
H -2.4754 1.8470 0.6310
N 1.2067 5.0114 -1.6942
N 1.0231 0.9418 -1.0251
H -0.1470 -1.7960 -1.6326
H -1.8484 1.2381 2.1620
C 0.8304 -0.5630 0.9653
H 0.5184 -5.1719 3.5169
C 0.2320 4.3791 -1.0619
C -2.5316 1.0231 1.3378
H -2.5724 -1.4310 -2.2555
O -1.9685 1.6315 -1.9771
H 1.8323 -0.9519 -1.3569

Structure: CC(=O)N[C@@H]1C[C@@H](N(C)c2ccncn2)[C@](B(O)O)(C(C)=O)C1

44
C14H21BN4O4
H 4.9653 -1.3130 -3.1252
H -1.3546 2.5456 2.2914
H -2.9244 -2.8917 4.0980
H 5.8590 -0.2456 -2.0518
H -0.0328 2.0461 0.8871
N -0.9436 -1.6096 1.1339
C -1.2899 -0.7309 2.0924
C -0.9548 2.0370 -1.3154
C 0.5758 0.0002 -1.3661
H -1.6741 2.9102 -3.1173
H -1.0460 -3.5556 0.5093
N -0.9290 0.5550 1.9152
C 1.7957 0.4978 -0.5964
H -2.3178 -0.5001 4.0090
C -1.3300 -2.8739 1.3024
C 3.7531 -0.0129 -1.9648
O 3.4618 0.8554 -2.7705
C -2.3605 -2.5008 3.2607
C -1.0412 2.0789 -2.8217
H -0.0401 2.2405 -3.2248
H -1.4124 1.1419 -3.2338
O -3.0281 0.2242 -0.0543
H -3.8205 -0.2964 -0.1933
H -2.6080 1.4303 2.8198
C -2.0288 -1.1686 3.2146
C -0.0925 0.9653 0.7939
B -1.9401 -0.1702 -0.7853
O -1.1785 3.0325 -0.6577
H 3.2326 -1.0265 -0.2658
O -1.9840 -1.1298 -1.7584
H 1.9930 1.5377 -0.8666
H -1.1067 1.5819 3.7581
C 4.9777 -0.8791 -2.1288
C 1.3346 0.4039 0.8480
N 3.0107 -0.2413 -0.8505
H 1.3135 -0.6430 1.1545
H -2.8155 -1.6004 -1.8263
H 1.9605 0.9661 1.5402
H 0.6455 0.2049 -2.4306
N -2.0240 -3.3903 2.3065
C -0.6081 0.6957 -0.6624
C -1.5299 1.5790 2.7515
H 5.0440 -1.6721 -1.3870
H 0.4932 -1.0786 -1.2315

Structure: CC(=O)N[C@@H]1C[C@H](N(C)c2ccncn2)[C@@](B(O)O)(C(C)=O)C1